Relaxed molecules: computed positions (bohr); atoms in no particular order

{"atoms": ["C", "H", "F", "H", "H", "F", "C", "H", "F", "C", "C", "C", "Cl", "C", "H", "H", "H", "C", "C", "H", "C"],
 "positions": [[3.722, -0.911, -3.481], [4.057, 0.388, 0.329], [-2.386, -1.549, 7.511], [-3.778, 1.519, 5.848], [0.536, 2.998, 2.288], [-0.211, 1.92, 6.95], [-1.163, -0.533, 3.385], [-3.373, 0.714, -2.846], [-3.066, 2.803, 1.158], [0.223, 0.641, -0.985], [-2.036, 0.429, 5.915], [2.076, -1.301, -5.488], [3.228, -2.518, -8.295], [2.779, 0.065, -1.236], [5.702, -1.359, -3.684], [-2.568, -1.839, 2.636], [-1.715, -1.027, -6.871], [-1.393, 0.247, -3.019], [-0.473, -0.722, -5.283], [0.599, -1.561, 3.666], [-0.753, 1.592, 1.505]]}

SMILES: FC(F)C[C@H](F)c1ccc(Cl)cc1

---

{"atoms": ["C", "N", "O", "O", "C", "H", "H", "H", "N", "H", "O", "O", "H", "H", "C"],
 "positions": [[-4.544, -3.232, 0.598], [1.39, -0.27, 1.233], [-1.761, 0.187, -1.706], [-2.097, -2.55, 1.547], [3.127, 1.534, 0.413], [-4.378, -4.011, -1.292], [-5.771, -1.588, 0.559], [5.416, 4.62, -1.028], [2.744, 2.528, -1.9], [0.986, 2.622, -2.635], [4.953, 2.088, 1.709], [4.261, 4.607, -2.46], [1.84, -1.106, 2.88], [-5.253, -4.637, 1.907], [-0.914, -0.792, 0.177]]}

SMILES: COC(=O)NC(=O)NO

---

{"atoms": ["O", "C", "N", "H", "H", "H", "C", "H", "C", "H", "H", "C", "H", "C", "H", "H"],
 "positions": [[-4.209, -2.739, 4.913], [-2.055, -0.216, 1.859], [0.872, 0.04, -4.335], [2.517, -1.484, 0.406], [-0.585, 3.367, 1.33], [4.523, 0.862, -3.186], [2.291, 0.554, 0.197], [-5.245, -2.479, 1.218], [-0.242, 1.344, 1.21], [1.129, -1.855, -4.266], [-2.938, -2.042, 6.003], [-3.847, -1.784, 2.53], [3.778, 1.472, 1.297], [2.597, 1.285, -2.59], [-0.937, 0.351, -3.795], [2.35, 3.322, -2.793]]}

SMILES: NCCC=C=CO